# Computed reaction energies (isolated molecules, 298.15 K, machine-learned potential, ±0.5 kcal/mol)

reaction: type | reaction enthalpy (kcal/mol)
N#CC1C=CC=C1 + BrBr ⇌ N#CC1C=CC(Br)C1Br: addition of bromine to the C=C bond | -23.5
N#CC1C=CC=C1 + O ⇌ N#CC1C=CC(O)C1: addition of water to the C=C bond | -7.3
N#CC1C=CC=C1 + O ⇌ N#CC1C=CCC1O: addition of water to the C=C bond | -8.1
N#CC1C=CC=C1 + O ⇌ NC(=O)C1C=CC=C1: addition of water to the C≡N bond | -19.4